Calculated positions (Å), a molecule relaxed and distorted. Atoms in the order of the SMILES, hydrogens last

# C=C[C@H](N/C=C/Oc1ccccc1)[C@H]1CO1

Relaxed:
{"atoms": ["C", "C", "C", "N", "C", "C", "O", "C", "C", "C", "C", "C", "C", "C", "C", "O", "H", "H", "H", "H", "H", "H", "H", "H", "H", "H", "H", "H", "H", "H", "H"],
 "positions": [[-0.316, 1.327, -1.933], [0.546, 0.397, -2.333], [1.873, 0.119, -1.676], [2.056, 0.816, -0.425], [1.439, 0.303, 0.716], [0.464, -0.609, 0.746], [-0.01, -1.041, 1.97], [-1.368, -1.056, 2.127], [-2.251, -0.423, 1.258], [-3.62, -0.492, 1.512], [-4.105, -1.173, 2.619], [-3.209, -1.795, 3.485], [-1.845, -1.742, 3.244], [2.969, 0.529, -2.643], [3.463, 1.898, -2.708], [4.235, 0.859, -2.072], [-1.243, 1.49, -2.464], [-0.109, 1.935, -1.063], [0.322, -0.215, -3.201], [1.958, -0.969, -1.523], [3.038, 1.001, -0.271], [1.788, 0.721, 1.65], [0.016, -1.069, -0.123], [-1.878, 0.126, 0.406], [-4.304, 0.001, 0.836], [-5.168, -1.217, 2.809], [-3.574, -2.326, 4.353], [-1.135, -2.221, 3.902], [3.029, -0.082, -3.537], [3.052, 2.633, -2.03], [3.887, 2.269, -3.631]]}

2.543 eV higher:
{"atoms": ["C", "C", "C", "N", "C", "C", "O", "C", "C", "C", "C", "C", "C", "C", "C", "O", "H", "H", "H", "H", "H", "H", "H", "H", "H", "H", "H", "H", "H", "H", "H"],
 "positions": [[-0.039, 1.279, -1.774], [0.546, 0.397, -2.333], [1.873, 0.119, -1.676], [2.056, 0.816, -0.425], [1.439, 0.303, 0.716], [0.464, -0.609, 0.746], [-0.01, -1.041, 1.97], [-1.368, -1.056, 2.127], [-2.251, -0.423, 1.258], [-3.62, -0.492, 1.512], [-4.105, -1.173, 2.619], [-3.209, -1.795, 3.485], [-1.845, -1.742, 3.244], [2.969, 0.529, -2.643], [3.463, 1.898, -2.708], [4.235, 0.859, -2.072], [-1.243, 1.49, -2.464], [-0.109, 1.935, -1.063], [0.322, -0.215, -3.201], [1.958, -0.969, -1.523], [3.038, 1.001, -0.271], [1.788, 0.721, 1.65], [0.016, -1.069, -0.123], [-1.878, 0.126, 0.406], [-4.304, 0.001, 0.836], [-5.168, -1.217, 2.809], [-3.574, -2.326, 4.353], [-1.135, -2.221, 3.902], [3.029, -0.082, -3.537], [3.052, 2.633, -2.03], [3.887, 2.269, -3.631]]}